## Molecules in contact (calculated, isolated molecules, best geometry found, against the relaxed molecules far apart, machine-learned potential, ±0.4 kJ/mol)

pair: energy gained on contact (kJ/mol); closest contact
Cl[C@@H]1C=COC1 with CC#N (acetonitrile): 19.3; H···N 2.68 Å
O=CCB(O)O with CC(C)=O (acetone): 38.8; H···O 1.78 Å